# Conformers, computed (isolated molecules, atoms numbered as in the SMILES, hydrogens last, from a machine-learned potential, ±0.4 kJ/mol)

## CC(C)S[C@H]1CN1

conformer,shape,ΔE (kJ/mol)
1,C1-C2-S4-C5 172°; C2-S4-C5-C6 -143°,0.0
2,C1-C2-S4-C5 59°; C2-S4-C5-C6 -153°,0.7
3,C1-C2-S4-C5 72°; C2-S4-C5-C6 -154°,6.9
4,C1-C2-S4-C5 171°; C2-S4-C5-C6 92°,7.7
5,C1-C2-S4-C5 -65°; C2-S4-C5-C6 -151°,9.7

## CC(C)S[C@H]1N[C@H](NC(=O)O)NC[C@H]1[C@@H](N)C#N

conformer,shape,ΔE (kJ/mol)
1,C1-C2-S4-C5 77°; C2-S4-C5-N6 90°; N6-C7-N8-C9 163°; C7-N8-C9-O10 -12°; N8-C9-O11-H30 179°; S4 on C5 axial; N8 on C7 equatorial; C15 on C14 equatorial,0.0
2,C1-C2-S4-C5 -71°; C2-S4-C5-N6 168°; N6-C7-N8-C9 62°; C7-N8-C9-O10 -14°; N8-C9-O11-H30 179°; S4 on C5 equatorial; N8 on C7 axial; C15 on C14 axial; hydrogen bond N6-H···O10 2.23 Å,2.9
3,C1-C2-S4-C5 169°; C2-S4-C5-N6 113°; N6-C7-N8-C9 160°; C7-N8-C9-O10 168°; N8-C9-O11-H30 -177°; S4 on C5 axial; N8 on C7 equatorial; C15 on C14 equatorial,5.7
4,C1-C2-S4-C5 -65°; C2-S4-C5-N6 104°; N6-C7-N8-C9 68°; C7-N8-C9-O10 -15°; N8-C9-O11-H30 179°; S4 on C5 equatorial; N8 on C7 axial; C15 on C14 axial; hydrogen bond N16-H···N6 2.25 Å,9.2
5,C1-C2-S4-C5 -64°; C2-S4-C5-N6 176°; N6-C7-N8-C9 172°; C7-N8-C9-O10 9°; N8-C9-O11-H30 -179°; S4 on C5 equatorial; N8 on C7 axial; C15 on C14 axial,19.0